Heats of reaction, computed (gas phase, 298.15 K, from a machine-learned potential, ±0.8 kcal/mol)

reaction: heat of reaction (kcal/mol)
C=CC(CC)SC=Cc1ccco1 + Br ⇌ CCC(SC=Cc1ccco1)C(C)Br: -19.2
C=CC(CC)SC=Cc1ccco1 + O[N+](=O)[O-] ⇌ C=CC(CC)SC=Cc1cc([N+](=O)[O-])co1 + O: -27.5
C=CC(CC)SC=Cc1ccco1 + C=CC=C ⇌ CCC(SC=Cc1ccco1)C1CC=CCC1: -38.0
C=CC(CC)SC=Cc1ccco1 + BrBr ⇌ C=CC(CC)SC(Br)C(Br)c1ccco1: -20.4
C=CC(CCO)SC=COC(C)=O + [H][H] ⇌ CCC(CCO)SC=COC(C)=O: -27.9
C=CC(CCO)SC=COC(C)=O + C ⇌ C=CC(CC)SC=COC(C)=O + CO: 7.2
C=CC(CCO)SC=COC(C)=O + Br ⇌ C=CC(CCO)SCC(Br)OC(C)=O: -14.6
C=CC(CCO)SC=COC(C)=O + Br ⇌ CC(=O)OC=CSC(CCO)CCBr: -16.1
C=CC(CCO)SC=C[N+](=O)[O-] + 3 [H][H] ⇌ C=CC(CCO)SC=CN + 2 O: -108.8
C=CC(CCO)SC=C[N+](=O)[O-] + Br ⇌ CC(Br)C(CCO)SC=C[N+](=O)[O-]: -17.7
C=CC(CCO)SC=C[N+](=O)[O-] + ClCl ⇌ C=CC(CC(O)Cl)SC=C[N+](=O)[O-] + Cl: -33.8
C=CC(CCO)SC=C[N+](=O)[O-] + O ⇌ C=CC(CCO)SC(O)C[N+](=O)[O-]: -10.6